Computed bond dissociation enthalpies (gas phase, 298.15 K, some bonds left out, ±0.6 kcal/mol):

CNCOC1CSCCC([N+](=O)[O-])C1:

bond,radicals formed,bond dissociation enthalpy (kcal/mol)
C-N,methyl radical ([CH3]) + [NH]COC1CSCCC([N+](=O)[O-])C1,83.5
C-O,[CH2]NC + [O]C1CSCCC([N+](=O)[O-])C1,83.6
C-N,C[NH] + [CH2]OC1CSCCC([N+](=O)[O-])C1,84.4
C-O,CNC[O] + O=[N+]([O-])C1C[CH]CSCC1,84.4
C-H,CNCOC1CS[CH]CC([N+](=O)[O-])C1 + hydrogen atom ([H]),92.4
C-H,CNCO[C]1CSCCC([N+](=O)[O-])C1 + hydrogen atom ([H]),92.5
C-H,CNCOC1CSCC[C]([N+](=O)[O-])C1 + hydrogen atom ([H]),92.5
C-H,CNCOC1[CH]SCCC([N+](=O)[O-])C1 + hydrogen atom ([H]),92.8
C-H,[CH2]NCOC1CSCCC([N+](=O)[O-])C1 + hydrogen atom ([H]),93.5
C-H,CN[CH]OC1CSCCC([N+](=O)[O-])C1 + hydrogen atom ([H]),93.9
N-H,C[N]COC1CSCCC([N+](=O)[O-])C1 + hydrogen atom ([H]),96.7
C-H,CNCOC1[CH]C([N+](=O)[O-])CCSC1 + hydrogen atom ([H]),98.3
C-H,CNCOC1CSC[CH]C([N+](=O)[O-])C1 + hydrogen atom ([H]),98.9

CNCOc1cc(P(C)C)cc(B(O)O)c1CNc1ccccc1:

bond,radicals formed,bond dissociation enthalpy (kcal/mol)
C-O,[CH2]NC + CP(C)c1cc([O])c(CNc2ccccc2)c(B(O)O)c1,63.4
C-N,[CH2]c1c(OCNC)cc(P(C)C)cc1B(O)O + [NH]c1ccccc1,64.9
C-P,CNCOc1cc([P]C)cc(B(O)O)c1CNc1ccccc1 + methyl radical ([CH3]),69.8
C-H,CNCOc1cc(P(C)C)cc(B(O)O)c1[CH]Nc1ccccc1 + hydrogen atom ([H]),84.4
C-N,methyl radical ([CH3]) + CP(C)c1cc(OC[NH])c(CNc2ccccc2)c(B(O)O)c1,84.7
C-P,CNCOc1c[c]cc(B(O)O)c1CNc1ccccc1 + C[P]C,84.9
C-N,C[NH] + [CH2]Oc1cc(P(C)C)cc(B(O)O)c1CNc1ccccc1,86.2
C-H,[CH2]NCOc1cc(P(C)C)cc(B(O)O)c1CNc1ccccc1 + hydrogen atom ([H]),94.6
N-H,CNCOc1cc(P(C)C)cc(B(O)O)c1C[N]c1ccccc1 + hydrogen atom ([H]),95.9
C-H,CN[CH]Oc1cc(P(C)C)cc(B(O)O)c1CNc1ccccc1 + hydrogen atom ([H]),96.2
C-C,CNCOc1[c]c(B(O)O)cc(P(C)C)c1 + [CH2]Nc1ccccc1,97.4
C-H,[CH2]P(C)c1cc(OCNC)c(CNc2ccccc2)c(B(O)O)c1 + hydrogen atom ([H]),97.5
N-H,C[N]COc1cc(P(C)C)cc(B(O)O)c1CNc1ccccc1 + hydrogen atom ([H]),98.6
C-O,CNC[O] + CP(C)c1c[c]c(CNc2ccccc2)c(B(O)O)c1,100.9
C-N,CNCOc1cc(P(C)C)cc(B(O)O)c1C[NH] + phenyl radical ([c]1ccccc1),101.2
C-H,CNCOc1[c]c(P(C)C)cc(B(O)O)c1CNc1ccccc1 + hydrogen atom ([H]),110.9
C-H,CNCOc1cc(P(C)C)[c]c(B(O)O)c1CNc1ccccc1 + hydrogen atom ([H]),112.0
C-H,CNCOc1cc(P(C)C)cc(B(O)O)c1CNc1c[c]ccc1 + hydrogen atom ([H]),112.5
C-H,CNCOc1cc(P(C)C)cc(B(O)O)c1CNc1[c]cccc1 + hydrogen atom ([H]),113.2
C-H,CNCOc1cc(P(C)C)cc(B(O)O)c1CNc1cc[c]cc1 + hydrogen atom ([H]),113.6
O-H,CNCOc1cc(P(C)C)cc(B([O])O)c1CNc1ccccc1 + hydrogen atom ([H]),115.7
C-B,CNCOc1cc(P(C)C)c[c]c1CNc1ccccc1 + O[B]O,119.9
B-O,CNCOc1cc(P(C)C)cc([B]O)c1CNc1ccccc1 + hydroxyl radical ([OH]),149.8

CNCOc1ccccc1CC(=O)NC=NO:

bond,radicals formed,bond dissociation enthalpy (kcal/mol)
C-O,[CH2]NC + [O]c1ccccc1CC(=O)NC=NO,62.6
N-O,CNCOc1ccccc1CC(=O)NC=[N] + hydroxyl radical ([OH]),64.9
C-C,[CH2]c1ccccc1OCNC + O=[C]NC=NO,79.4
C-N,CNCOc1ccccc1C[C]=O + [NH]C=NO,84.2
C-N,methyl radical ([CH3]) + [NH]COc1ccccc1CC(=O)NC=NO,84.9
C-H,CNCOc1ccccc1[CH]C(=O)NC=NO + hydrogen atom ([H]),88.3
O-H,CNCOc1ccccc1CC(=O)NC=N[O] + hydrogen atom ([H]),89.2
C-N,C[NH] + [CH2]Oc1ccccc1CC(=O)NC=NO,89.9
C-H,[CH2]NCOc1ccccc1CC(=O)NC=NO + hydrogen atom ([H]),94.9
C-H,CN[CH]Oc1ccccc1CC(=O)NC=NO + hydrogen atom ([H]),96.2
N-H,C[N]COc1ccccc1CC(=O)NC=NO + hydrogen atom ([H]),96.7
C-C,CNCOc1[c]cccc1 + [CH2]C(=O)NC=NO,100.2
N-H,CNCOc1ccccc1CC(=O)[N]C=NO + hydrogen atom ([H]),101.9
C-O,CNC[O] + O=C(Cc1[c]cccc1)NC=NO,103.7
C-H,CNCOc1ccccc1CC(=O)N[C]=NO + hydrogen atom ([H]),112.1
C-N,CNCOc1ccccc1CC([NH])=O + [CH]=NO,112.2
C-H,CNCOc1[c]cccc1CC(=O)NC=NO + hydrogen atom ([H]),112.7
C-H,CNCOc1c[c]ccc1CC(=O)NC=NO + hydrogen atom ([H]),112.7
C-H,CNCOc1ccc[c]c1CC(=O)NC=NO + hydrogen atom ([H]),112.7
C-H,CNCOc1cc[c]cc1CC(=O)NC=NO + hydrogen atom ([H]),113.8

CNCOc1cn[nH]n1:

bond,radicals formed,bond dissociation enthalpy (kcal/mol)
C-O,[CH2]NC + [O]c1cn[nH]n1,67.2
C-N,methyl radical ([CH3]) + [NH]COc1cn[nH]n1,85.7
C-N,C[NH] + [CH2]Oc1cn[nH]n1,88.5
C-H,[CH2]NCOc1cn[nH]n1 + hydrogen atom ([H]),93.9
N-H,CNCOC1=N[N]N=C1 + hydrogen atom ([H]),97.8
C-H,CN[CH]Oc1cn[nH]n1 + hydrogen atom ([H]),98.1
N-H,C[N]COc1cn[nH]n1 + hydrogen atom ([H]),99.4
C-O,CNC[O] + [c]1cn[nH]n1,109.8
C-H,CNCOc1[c]n[nH]n1 + hydrogen atom ([H]),120.9

CNCP(C)C1CCCC1(NCc1cccc(CN)c1)OC:

bond,radicals formed,bond dissociation enthalpy (kcal/mol)
C-P,[CH2]NC + COC1(NCc2cccc(CN)c2)CCCC1[P]C,64.8
C-P,CNC[P]C + COC1(NCc2cccc(CN)c2)[CH]CCC1,71.3
C-N,CNCP(C)C1CCCC1([NH])OC + [CH2]c1cccc(CN)c1,71.4
C-N,[CH2]c1cccc(CNC2(OC)CCCC2P(C)CNC)c1 + amino radical ([NH2]),74.2
C-P,CNC[P]C1CCCC1(NCc1cccc(CN)c1)OC + methyl radical ([CH3]),74.5
C-N,C[NH] + [CH2]P(C)C1CCCC1(NCc1cccc(CN)c1)OC,76.3
C-H,CNCP(C)C1CCCC1(NCc1cccc([CH]N)c1)OC + hydrogen atom ([H]),77.3
C-N,methyl radical ([CH3]) + COC1(NCc2cccc(CN)c2)CCCC1P(C)C[NH],79.0
C-O,CNCP(C)C1CCCC1([O])NCc1cccc(CN)c1 + methyl radical ([CH3]),81.0
C-H,CNCP(C)C1CCCC1(N[CH]c1cccc(CN)c1)OC + hydrogen atom ([H]),81.9
C-O,CNCP(C)C1CCC[C]1NCc1cccc(CN)c1 + methoxy radical (C[O]),82.0
C-N,CNCP(C)C1CCC[C]1OC + [NH]Cc1cccc(CN)c1,83.7
C-H,CN[CH]P(C)C1CCCC1(NCc1cccc(CN)c1)OC + hydrogen atom ([H]),88.0
C-H,CNCP(C)[C]1CCCC1(NCc1cccc(CN)c1)OC + hydrogen atom ([H]),91.6
N-H,C[N]CP(C)C1CCCC1(NCc1cccc(CN)c1)OC + hydrogen atom ([H]),92.0
C-H,[CH2]NCP(C)C1CCCC1(NCc1cccc(CN)c1)OC + hydrogen atom ([H]),92.4
C-C,[CH2]NC1(OC)CCCC1P(C)CNC + NCc1c[c]ccc1,94.4
C-H,CNCP(C)C1[CH]CCC1(NCc1cccc(CN)c1)OC + hydrogen atom ([H]),94.5
C-C,CNCP(C)C1CCCC1(NCc1c[c]ccc1)OC + [CH2]N,94.8
C-H,[CH2]OC1(NCc2cccc(CN)c2)CCCC1P(C)CNC + hydrogen atom ([H]),95.4
C-H,[CH2]P(CNC)C1CCCC1(NCc1cccc(CN)c1)OC + hydrogen atom ([H]),97.0
C-H,CNCP(C)C1C[CH]CC1(NCc1cccc(CN)c1)OC + hydrogen atom ([H]),97.1
N-H,CNCP(C)C1CCCC1([N]Cc1cccc(CN)c1)OC + hydrogen atom ([H]),97.5
C-H,CNCP(C)C1CC[CH]C1(NCc1cccc(CN)c1)OC + hydrogen atom ([H]),98.1
N-H,CNCP(C)C1CCCC1(NCc1cccc(C[NH])c1)OC + hydrogen atom ([H]),100.1
C-H,CNCP(C)C1CCCC1(NCc1c[c]cc(CN)c1)OC + hydrogen atom ([H]),112.1
C-H,CNCP(C)C1CCCC1(NCc1[c]c(CN)ccc1)OC + hydrogen atom ([H]),112.2
C-H,CNCP(C)C1CCCC1(NCc1[c]ccc(CN)c1)OC + hydrogen atom ([H]),113.4
C-H,CNCP(C)C1CCCC1(NCc1cc[c]c(CN)c1)OC + hydrogen atom ([H]),113.7

CNCSc1cnoc1N:

bond,radicals formed,bond dissociation enthalpy (kcal/mol)
C-S,[CH2]NC + Nc1oncc1[S],55.3
C-N,C[NH] + [CH2]Sc1cnoc1N,79.7
C-N,methyl radical ([CH3]) + [NH]CSc1cnoc1N,81.6
N-H,CNCSc1cnoc1[NH] + hydrogen atom ([H]),85.1
C-H,CN[CH]Sc1cnoc1N + hydrogen atom ([H]),91.5
C-H,[CH2]NCSc1cnoc1N + hydrogen atom ([H]),91.6
N-H,C[N]CSc1cnoc1N + hydrogen atom ([H]),94.1
C-S,CNC[S] + Nc1[c]cno1,98.6
C-H,CNCSc1[c]noc1N + hydrogen atom ([H]),116.0
C-N,CNCSc1[c]onc1 + amino radical ([NH2]),117.2

CNCSc1ncon1:

bond,radicals formed,bond dissociation enthalpy (kcal/mol)
C-S,[CH2]NC + [S]c1ncon1,70.6
C-N,C[NH] + [CH2]Sc1ncon1,80.8
C-N,methyl radical ([CH3]) + [NH]CSc1ncon1,85.2
C-H,CN[CH]Sc1ncon1 + hydrogen atom ([H]),91.8
C-H,[CH2]NCSc1ncon1 + hydrogen atom ([H]),93.4
C-S,CNC[S] + [c]1ncon1,96.1
N-H,C[N]CSc1ncon1 + hydrogen atom ([H]),99.0
C-H,CNCSc1n[c]on1 + hydrogen atom ([H]),118.8

CNC[Si](C)(C)C(F)(F)C(=NO)C1CSCO1:

bond,radicals formed,bond dissociation enthalpy (kcal/mol)
N-O,CNC[Si](C)(C)C(F)(F)C(=[N])C1CSCO1 + hydroxyl radical ([OH]),62.2
C-N,C[NH] + [CH2][Si](C)(C)C(F)(F)C(=NO)C1CSCO1,77.6
C-N,methyl radical ([CH3]) + C[Si](C)(C[NH])C(F)(F)C(=NO)C1CSCO1,77.6
C-Si,[CH2]NC + C[Si](C)C(F)(F)C(=NO)C1CSCO1,80.8
C-Si,CNC[Si](C)C + ON=C([C](F)F)C1CSCO1,81.0
O-H,CNC[Si](C)(C)C(F)(F)C(=N[O])C1CSCO1 + hydrogen atom ([H]),83.2
C-H,CNC[Si](C)(C)C(F)(F)C(=NO)[C]1CSCO1 + hydrogen atom ([H]),83.9
C-H,CN[CH][Si](C)(C)C(F)(F)C(=NO)C1CSCO1 + hydrogen atom ([H]),85.3
C-C,CNC[Si](C)(C)[C](F)F + ON=[C]C1CSCO1,90.2
C-C,CNC[Si](C)(C)C(F)(F)[C]=NO + [CH]1CSCO1,90.7
N-H,C[N]C[Si](C)(C)C(F)(F)C(=NO)C1CSCO1 + hydrogen atom ([H]),90.8
C-H,CNC[Si](C)(C)C(F)(F)C(=NO)C1CS[CH]O1 + hydrogen atom ([H]),91.3
C-H,[CH2]NC[Si](C)(C)C(F)(F)C(=NO)C1CSCO1 + hydrogen atom ([H]),92.9
C-H,CNC[Si](C)(C)C(F)(F)C(=NO)C1[CH]SCO1 + hydrogen atom ([H]),93.1
C-Si,CNC[Si](C)C(F)(F)C(=NO)C1CSCO1 + methyl radical ([CH3]),93.9
C-H,[CH2][Si](C)(CNC)C(F)(F)C(=NO)C1CSCO1 + hydrogen atom ([H]),101.4
C-F,CNC[Si](C)(C)[C](F)C(=NO)C1CSCO1 + fluorine atom ([F]),101.6